Computed effects of one substituent (gas phase, 298.15 K, ±2 kJ/mol)

Bond dissociation enthalpy

substituent  molecule                 product                           bond dissociation enthalpy (kJ/mol)
cyclobutyl   C1CC(C[SiH2]C2CCC2)C1    [CH]([SiH2]C1CCC1)C1CCC1 + [H]    404.2
H            C[SiH2]C1CCC1            [CH2][SiH2]C1CCC1 + [H]           424.3
fluoro       FC[SiH2]C1CCC1           F[CH][SiH2]C1CCC1 + [H]           395.4
allyl        C=CCC[SiH2]C1CCC1        C=CC[CH][SiH2]C1CCC1 + [H]        406.9
ethynyl      C#CC[SiH2]C1CCC1         C#C[CH][SiH2]C1CCC1 + [H]         370.4
4-pyridyl    c1cc(C[SiH2]C2CCC2)ccn1  [CH]([SiH2]C1CCC1)c1ccncc1 + [H]  376.9

substituent    molecule                 product                          bond dissociation enthalpy (kJ/mol)
hydroxy        O=C(NCO)NCCO             O=C([N]CCO)NCO + [H]             431.0
amino          NCNC(=O)NCCO             NCNC(=O)[N]CCO + [H]             430.1
hydroxymethyl  O=C(NCCO)NCCO            O=C([N]CCO)NCCO + [H]            429.3
nitro          O=C(NCCO)NC[N+](=O)[O-]  O=C([N]CCO)NC[N+](=O)[O-] + [H]  443.5
cyano          N#CCNC(=O)NCCO           N#CCNC(=O)[N]CCO + [H]           433.0
ethynyl        C#CCNC(=O)NCCO           C#CCNC(=O)[N]CCO + [H]           426.1
dimethylamino  CN(C)CNC(=O)NCCO         CN(C)CNC(=O)[N]CCO + [H]         434.9
phenyl         O=C(NCCO)NCc1ccccc1      O=C([N]CCO)NCc1ccccc1 + [H]      425.5

Deprotonation enthalpy

substituent    molecule                  product                       deprotonation enthalpy (kJ/mol)
hydroxymethyl  CC(CCO)CS(C)(=O)=O        CC([CH-]S(C)(=O)=O)CCO        1513.5
acetyl         CC(=O)CC(C)CS(C)(=O)=O    CC(=O)CC(C)[CH-]S(C)(=O)=O    1531.6
hydroxy        CC(CO)CS(C)(=O)=O         CC([CH-]S(C)(=O)=O)CO         1511.2
acetamido      CC(=O)NCC(C)CS(C)(=O)=O   CC(=O)NCC(C)[CH-]S(C)(=O)=O   1498.2
methyl         CCC(C)CS(C)(=O)=O         CCC(C)[CH-]S(C)(=O)=O         1532.7
tert-butyl     CC(CC(C)(C)C)CS(C)(=O)=O  CC([CH-]S(C)(=O)=O)CC(C)(C)C  1526.0
fluoro         CC(CF)CS(C)(=O)=O         CC([CH-]S(C)(=O)=O)CF         1509.8
cyclopropyl    CC(CC1CC1)CS(C)(=O)=O     CC([CH-]S(C)(=O)=O)CC1CC1     1534.1